Bond strengths, computed (gas phase, 298.15 K, ±3 kJ/mol):

CS(=O)(=O)c1nc2ccc(C#N)cc2[nH]1

bond: radicals formed; bond dissociation enthalpy (kJ/mol)
C-S: [CH3] (methyl radical) + N#Cc1ccc2nc([S](=O)=O)[nH]c2c1; 314
C-S: C[S](=O)=O + N#Cc1ccc2n[c][nH]c2c1; 345
C-H: [CH2]S(=O)(=O)c1nc2ccc(C#N)cc2[nH]1 + [H] (hydrogen atom); 439
N-H: CS(=O)(=O)C1=Nc2ccc(C#N)cc2[N]1 + [H] (hydrogen atom); 442
C-H: CS(=O)(=O)c1nc2c[c]c(C#N)cc2[nH]1 + [H] (hydrogen atom); 482
C-H: CS(=O)(=O)c1nc2[c]cc(C#N)cc2[nH]1 + [H] (hydrogen atom); 484
C-H: CS(=O)(=O)c1nc2ccc(C#N)[c]c2[nH]1 + [H] (hydrogen atom); 485
C-C: CS(=O)(=O)c1nc2cc[c]cc2[nH]1 + [C]#N; 558

CS(=O)(=O)c1nc2ccc(C(F)(F)F)cc2[nH]1

C-S: [CH3] (methyl radical) + O=[S](=O)c1nc2ccc(C(F)(F)F)cc2[nH]1; 313
C-S: C[S](=O)=O + FC(F)(F)c1ccc2n[c][nH]c2c1; 346
N-H: CS(=O)(=O)C1=Nc2ccc(C(F)(F)F)cc2[N]1 + [H] (hydrogen atom); 439
C-H: [CH2]S(=O)(=O)c1nc2ccc(C(F)(F)F)cc2[nH]1 + [H] (hydrogen atom); 439
C-C: CS(=O)(=O)c1nc2cc[c]cc2[nH]1 + F[C](F)F; 463
C-H: CS(=O)(=O)c1nc2c[c]c(C(F)(F)F)cc2[nH]1 + [H] (hydrogen atom); 480
C-H: CS(=O)(=O)c1nc2[c]cc(C(F)(F)F)cc2[nH]1 + [H] (hydrogen atom); 483
C-H: CS(=O)(=O)c1nc2ccc(C(F)(F)F)[c]c2[nH]1 + [H] (hydrogen atom); 484
C-F: CS(=O)(=O)c1nc2ccc([C](F)F)cc2[nH]1 + [F] (fluorine atom); 498